Geometry (computed, isolated molecules, Å, at the energy minimum)

26
C12H11NO2
C 0.777 -2.380 -1.207
H 0.587 4.101 -0.556
H 1.491 0.044 1.079
O -0.526 -0.181 0.608
C 0.781 -2.046 1.192
C -2.413 2.896 0.435
H 0.306 -3.967 0.233
H 0.089 -2.353 -2.051
O 1.771 -0.184 -1.620
C 1.956 -3.152 -1.588
H 1.805 -2.378 1.376
C -0.758 1.155 0.385
H 0.231 -2.065 2.129
C -1.459 3.821 0.017
H -1.729 4.856 -0.127
C 0.814 -0.656 0.591
C -2.068 1.568 0.621
N 2.896 -3.776 -1.842
C 0.138 -2.903 0.093
H -2.792 0.838 0.953
C 1.212 -0.932 -0.867
H -3.430 3.211 0.621
C 0.204 2.061 -0.044
C -0.160 3.396 -0.220
H -0.933 -2.719 0.063
H 1.209 1.746 -0.275
SMILES: N#C[C@H]1CC[C@H](Oc2ccccc2)C1=O